## Geometry of C=C[C@@H](OC/C=C/[C@@H]1CO1)OC(F)(F)F, C9H11F3O3, computed (isolated molecules, Å, at the energy minimum)

Rotational constants (GHz): 0.856, 0.324, 0.287

26
C=C[C@@H](OC/C=C/[C@@H]1CO1)OC(F)(F)F C9H11F3O3
C -0.7817 -0.5562 -1.1797
H 0.6307 0.9614 -1.7307
F 2.4866 0.3930 0.1462
H -0.9240 3.4152 1.5596
H 0.4640 -3.4894 -0.2407
C -0.6580 2.3921 1.7904
O -1.6001 -3.2370 -0.6139
H -1.3796 -3.2718 -2.7245
C 0.1144 -1.5432 -1.1639
H -1.0040 1.2144 -2.3582
C -0.2296 -2.9527 -0.8790
F 2.3583 1.3024 2.0831
H 1.1590 -1.3354 -1.3686
O -0.7948 1.7508 -0.4421
C 2.3582 1.5773 0.7740
O 1.2780 2.2495 0.3785
H -0.9098 -4.8242 -1.8473
H -1.8174 -0.7722 -0.9453
H -1.3615 2.4173 3.7717
C -0.0149 1.6334 0.6836
F 3.4316 2.2970 0.4990
C -0.4319 0.8589 -1.5040
C -1.0291 -3.7489 -1.8182
H -0.6179 0.8271 3.1961
H 0.1667 0.5902 0.9530
C -0.8932 1.8509 2.9810